## Effects of one substituent, calculated (isolated molecules, 298.15 K, ±3 kJ/mol)

### Addition of bromine to the C=C bond with BrBr

| substituent | molecule | product | reaction enthalpy (kJ/mol) |
| --- | --- | --- | --- |
| H | CN(C)C1=CCC1 | CN(C)C1(Br)CCC1Br | -142.8 |
| phenyl | CN(C)C1=CC(c2ccccc2)C1 | CN(C)C1(Br)CC(c2ccccc2)C1Br | -140.3 |
| 4-methylphenyl | Cc1ccc(C2C=C(N(C)C)C2)cc1 | Cc1ccc(C2CC(Br)(N(C)C)C2Br)cc1 | -139.6 |
| 4-chlorophenyl | CN(C)C1=CC(c2ccc(Cl)cc2)C1 | CN(C)C1(Br)CC(c2ccc(Cl)cc2)C1Br | -138.4 |
| methoxycarbonyl | COC(=O)C1C=C(N(C)C)C1 | COC(=O)C1CC(Br)(N(C)C)C1Br | -136.9 |
| 4-nitrophenyl | CN(C)C1=CC(c2ccc([N+](=O)[O-])cc2)C1 | CN(C)C1(Br)CC(c2ccc([N+](=O)[O-])cc2)C1Br | -134.5 |

| substituent | molecule | product | reaction enthalpy (kJ/mol) |
| --- | --- | --- | --- |
| H | C=CC(OC(C)=O)SC | CSC(OC(C)=O)C(Br)CBr | -120.5 |
| dimethylphosphino | C=CC(OC(=O)CP(C)C)SC | CSC(OC(=O)CP(C)C)C(Br)CBr | -117.7 |
| methylthio | C=CC(OC(=O)CSC)SC | CSCC(=O)OC(SC)C(Br)CBr | -114.6 |
| isopropyl | C=CC(OC(=O)CC(C)C)SC | CSC(OC(=O)CC(C)C)C(Br)CBr | -114.4 |
| cyano | C=CC(OC(=O)CC#N)SC | CSC(OC(=O)CC#N)C(Br)CBr | -108.4 |
| 4-methoxyphenyl | C=CC(OC(=O)Cc1ccc(OC)cc1)SC | COc1ccc(CC(=O)OC(SC)C(Br)CBr)cc1 | -108.1 |

### Bond dissociation enthalpy

| substituent | molecule | product | bond dissociation enthalpy (kJ/mol) |
| --- | --- | --- | --- |
| silyl | O=C(C[SiH3])OC(=O)CC1CO1 | [O]C(=O)C[SiH3] + O=[C]CC1CO1 | 375.1 |
| H | CC(=O)OC(=O)CC1CO1 | CC([O])=O + O=[C]CC1CO1 | 378.5 |
| 4-methoxyphenyl | COc1ccc(CC(=O)OC(=O)CC2CO2)cc1 | COc1ccc(CC([O])=O)cc1 + O=[C]CC1CO1 | 379.7 |
| trifluoromethyl | O=C(CC1CO1)OC(=O)CC(F)(F)F | O=[C]CC1CO1 + [O]C(=O)CC(F)(F)F | 383.4 |
| methoxy | COCC(=O)OC(=O)CC1CO1 | COCC([O])=O + O=[C]CC1CO1 | 384.9 |
| 2-hydroxyethyl | O=C(CCCO)OC(=O)CC1CO1 | [O]C(=O)CCCO + O=[C]CC1CO1 | 386.4 |
| acetamido | CC(=O)NCC(=O)OC(=O)CC1CO1 | CC(=O)NCC([O])=O + O=[C]CC1CO1 | 391.1 |